Calculated enthalpies of isomers (isolated molecules, 298.15 K, ±0.2 kcal/mol)

C11H10O

isomer	enthalpy above the lowest of these (kcal/mol)
C#CCC(=C)/C=C/c1ccco1	0.0
C#CCC(=C)/C=C\c1ccco1	6.1

C5H8FNOS

isomer	enthalpy above the lowest of these (kcal/mol)
C[S@@](=O)C[C@H](F)CC#N	0.0
C[S@@](=O)C[C@@H](F)CC#N	0.3